Geometry (computed, isolated molecules, Å, at the energy minimum)

CO[C@@H]1NCO[C@H](C)[C@H]1CO, C7H15NO3

26
C7H15NO3
H -0.358 -2.950 -1.900
H -3.263 -0.535 0.222
H 2.053 0.001 1.102
H -1.199 2.836 2.137
H -0.581 3.161 0.514
C 0.668 -2.626 -1.739
H 2.044 1.723 0.730
H 2.345 -0.159 -1.297
O 2.694 0.579 -0.786
H -0.343 0.491 1.978
H 1.266 -2.830 -2.622
H 0.220 -1.451 0.461
C -0.568 1.091 1.083
C -2.202 -0.476 0.444
N -1.438 -0.979 -0.666
H 0.539 2.790 1.834
O -1.934 0.882 0.740
H 1.086 -3.164 -0.884
C 1.828 0.739 0.320
C -0.020 -0.810 -0.402
C 0.354 0.628 -0.056
O 0.730 -1.223 -1.518
H -1.669 -0.442 -1.496
H -1.976 -1.093 1.321
C -0.437 2.561 1.411
H 0.161 1.256 -0.931

Rotational constants (GHz): 1.387, 0.998, 0.614

N[C@@H](CC(=O)O)C(=O)NCC(F)F, C6H10F2N2O3

23
C6H10F2N2O3
H 1.524 0.629 -0.143
N -0.893 1.750 -0.277
F -0.073 -1.022 3.383
H -0.514 2.608 -0.658
H -0.307 -2.983 3.131
H 1.460 -0.259 -1.654
C -1.359 -1.842 1.598
C -0.417 0.634 -1.090
H -1.070 0.250 1.270
H 3.277 2.563 -2.452
N -1.172 -0.648 0.822
H -1.439 -2.680 0.908
H -0.807 0.637 -2.112
H -1.899 1.827 -0.360
C 1.105 0.640 -1.152
C 1.661 1.836 -1.871
O -0.778 -1.733 -1.140
O 2.997 1.760 -1.994
H -2.268 -1.782 2.197
O 1.023 2.769 -2.292
F 0.963 -2.164 1.838
C -0.817 -0.707 -0.485
C -0.197 -2.080 2.532

Rotational constants (GHz): 1.314, 0.383, 0.360

CN(c1ncncn1)[C@@H]1CO[C@@H]2CCCC[C@H]12, C12H18N4O

35
C12H18N4O
H -1.272 3.043 -0.119
H -0.213 3.253 1.268
C 0.498 1.112 -1.983
H 2.134 -2.322 1.207
C 1.594 -1.375 1.202
H -0.271 3.018 -2.472
N 0.319 -1.493 0.508
H 1.217 -1.299 -2.663
C -0.202 1.257 0.461
C 0.638 2.619 -2.016
N -0.494 -2.586 2.368
C -0.378 0.525 -0.869
H -3.879 -2.609 0.778
C -0.296 2.768 0.294
H 0.799 4.333 -0.730
H -1.431 0.554 -1.153
H 1.779 2.967 -0.221
C -0.723 -2.048 1.151
N -2.801 -3.160 2.447
C -2.899 -2.601 1.240
H 2.254 -1.435 -1.236
H -0.606 -1.588 -1.317
C 1.418 -0.893 -1.666
H -1.415 -3.546 3.924
C 0.809 3.246 -0.639
N -1.930 -2.030 0.544
H 1.424 -1.080 2.233
H 1.466 2.873 -2.678
H 0.109 0.772 -2.954
O 1.761 0.477 -1.779
H 0.778 1.034 0.884
C -1.563 -3.109 2.944
C 0.123 -0.947 -0.832
H -0.945 0.891 1.170
H 2.196 -0.619 0.708

Rotational constants (GHz): 1.026, 0.289, 0.270